Reaction energies, computed (isolated molecules, 298.15 K, ±0.8 kcal/mol)

reaction: type; ΔH (kcal/mol); ΔG (kcal/mol)
c1ccc(CCCc2ncon2)cc1 + chlorine, ClCl = Clc1ccc(CCCc2ncon2)cc1 + hydrogen chloride, Cl: chlorination of the aromatic ring; -29.6; -28.9
c1ccc(CCCc2ncon2)cc1 + nitric acid, O[N+](=O)[O-] = O=[N+]([O-])c1nc(CCCc2ccccc2)no1 + water, O: nitration of the aromatic ring with nitric acid; -17.5; -15.3
c1ccc(CCCc2ncon2)cc1 + chlorine, ClCl = ClC(CCc1ccccc1)c1ncon1 + hydrogen chloride, Cl: chlorination of a saturated carbon; -27.1; -26.5
c1ccc(CCCc2ncon2)cc1 + chlorine, ClCl = ClC(Cc1ccccc1)Cc1ncon1 + hydrogen chloride, Cl: chlorination of a saturated carbon; -30.3; -29.3
c1ccc(CCCc2ncon2)cc1 + methane, C = CCCc1ncon1 + toluene, Cc1ccccc1: exchange of groups with methane; 3.7; 0.1
c1ccc(CCCc2ncon2)cc1 + chlorine, ClCl = Clc1cccc(CCCc2ncon2)c1 + hydrogen chloride, Cl: chlorination of the aromatic ring; -29.8; -29.0
c1ccc(CCCc2ncon2)cc1 + nitric acid, O[N+](=O)[O-] = O=[N+]([O-])c1ccccc1CCCc1ncon1 + water, O: nitration of the aromatic ring with nitric acid; -28.3; -26.5